Bond lengths and angles (computed, gas phase, atoms numbered as in the SMILES, hydrogens last):

**CN(c1ccn[nH]1)[C@H]1C[C@H](C(C)(C)C)CNCC[C@H]1N**

| bond | length (Å) |
| --- | --- |
| C1-N2 | 1.451 |
| N2-C3 | 1.395 |
| C3:C4 | 1.387 |
| C4:C5 | 1.410 |
| C5:N6 | 1.326 |
| N6:N7 | 1.353 |
| N2-C8 | 1.487 |
| C8-C9 | 1.545 |
| C9-C10 | 1.545 |
| C10-C11 | 1.554 |
| C11-C12 | 1.533 |
| C11-C13 | 1.530 |
| C11-C14 | 1.529 |
| C10-C15 | 1.527 |
| C15-N16 | 1.465 |
| N16-C17 | 1.456 |
| C17-C18 | 1.527 |
| C18-C19 | 1.542 |
| C19-N20 | 1.467 |
| N7:C3 | 1.349 |
| C19-C8 | 1.559 |
| C1-H21 | 1.088 |
| C1-H22 | 1.088 |
| C1-H23 | 1.099 |
| C4-H24 | 1.074 |
| C5-H25 | 1.077 |
| N7-H26 | 1.019 |
| C8-H27 | 1.090 |
| C9-H28 | 1.088 |
| C9-H29 | 1.090 |
| C10-H30 | 1.097 |
| C12-H31 | 1.092 |
| C12-H32 | 1.089 |
| C12-H33 | 1.091 |
| C13-H34 | 1.089 |
| C13-H35 | 1.091 |
| C13-H36 | 1.091 |
| C14-H37 | 1.091 |
| C14-H38 | 1.091 |
| C14-H39 | 1.088 |
| C15-H40 | 1.091 |
| C15-H41 | 1.091 |
| N16-H42 | 1.010 |
| C17-H43 | 1.099 |
| C17-H44 | 1.091 |
| C18-H45 | 1.092 |
| C18-H46 | 1.093 |
| C19-H47 | 1.091 |
| N20-H48 | 1.012 |
| N20-H49 | 1.015 |

| angle | value (degrees) |
| --- | --- |
| C1-N2-C3 | 111.7 |
| C1-N2-C8 | 114.4 |
| C3-N2-C8 | 118.1 |
| N2-C3-C4 | 131.0 |
| N2-C3-N7 | 122.5 |
| C4-C3-N7 | 106.5 |
| C3-C4-C5 | 104.0 |
| C4-C5-N6 | 112.3 |
| C5-N6-N7 | 104.2 |
| N6-N7-C3 | 112.9 |
| N2-C8-C9 | 111.5 |
| N2-C8-C19 | 109.0 |
| C9-C8-C19 | 117.4 |
| C8-C9-C10 | 119.3 |

**CN(c1ccn[nH]1)[C@H]1C[C@@H](C(C)(C)C)CNCC[C@@H]1N**

| bond | length (Å) |
| --- | --- |
| C1-N2 | 1.456 |
| N2-C3 | 1.402 |
| C3:C4 | 1.384 |
| C4:C5 | 1.410 |
| C5:N6 | 1.327 |
| N6:N7 | 1.349 |
| N2-C8 | 1.482 |
| C8-C9 | 1.546 |
| C9-C10 | 1.534 |
| C10-C11 | 1.554 |
| C11-C12 | 1.530 |
| C11-C13 | 1.531 |
| C11-C14 | 1.531 |
| C10-C15 | 1.531 |
| C15-N16 | 1.461 |
| N16-C17 | 1.467 |
| C17-C18 | 1.525 |
| C18-C19 | 1.530 |
| C19-N20 | 1.469 |
| N7:C3 | 1.352 |
| C19-C8 | 1.542 |
| C1-H21 | 1.089 |
| C1-H22 | 1.088 |
| C1-H23 | 1.096 |
| C4-H24 | 1.075 |
| C5-H25 | 1.077 |
| N7-H26 | 1.013 |
| C8-H27 | 1.091 |
| C9-H28 | 1.091 |
| C9-H29 | 1.092 |
| C10-H30 | 1.097 |
| C12-H31 | 1.090 |
| C12-H32 | 1.090 |
| C12-H33 | 1.091 |
| C13-H34 | 1.091 |
| C13-H35 | 1.092 |
| C13-H36 | 1.090 |
| C14-H37 | 1.092 |
| C14-H38 | 1.089 |
| C14-H39 | 1.091 |
| C15-H40 | 1.099 |
| C15-H41 | 1.089 |
| N16-H42 | 1.007 |
| C17-H43 | 1.093 |
| C17-H44 | 1.094 |
| C18-H45 | 1.095 |
| C18-H46 | 1.094 |
| C19-H47 | 1.096 |
| N20-H48 | 1.011 |
| N20-H49 | 1.013 |

| angle | value (degrees) |
| --- | --- |
| C1-N2-C3 | 111.8 |
| C1-N2-C8 | 111.7 |
| C3-N2-C8 | 115.6 |
| N2-C3-C4 | 132.2 |
| N2-C3-N7 | 121.4 |
| C4-C3-N7 | 106.4 |
| C3-C4-C5 | 104.1 |
| C4-C5-N6 | 112.1 |
| C5-N6-N7 | 104.3 |
| N6-N7-C3 | 113.0 |
| N2-C8-C9 | 112.4 |
| N2-C8-C19 | 112.3 |
| C9-C8-C19 | 111.3 |
| C8-C9-C10 | 115.9 |

**NN[C@H](c1ccccc1)[C@@H]1Cc2ccnnc2[C@H](N)[C@H](CO)C1**

| bond | length (Å) |
| --- | --- |
| N1-N2 | 1.428 |
| N2-C3 | 1.460 |
| C3-C4 | 1.513 |
| C4:C5 | 1.395 |
| C5:C6 | 1.393 |
| C6:C7 | 1.389 |
| C7:C8 | 1.392 |
| C8:C9 | 1.388 |
| C3-C10 | 1.551 |
| C10-C11 | 1.531 |
| C11-C12 | 1.501 |
| C12:C13 | 1.380 |
| C13:C14 | 1.392 |
| C14:N15 | 1.327 |
| N15:N16 | 1.333 |
| N16:C17 | 1.335 |
| C17-C18 | 1.513 |
| C18-N19 | 1.472 |
| C18-C20 | 1.537 |
| C20-C21 | 1.531 |
| C21-O22 | 1.414 |
| C20-C23 | 1.528 |
| C9:C4 | 1.396 |
| C23-C10 | 1.529 |
| C17:C12 | 1.408 |
| N1-H24 | 1.017 |
| N1-H25 | 1.010 |
| N2-H26 | 1.015 |
| C3-H27 | 1.101 |
| C5-H28 | 1.081 |
| C6-H29 | 1.081 |
| C7-H30 | 1.081 |
| C8-H31 | 1.081 |
| C9-H32 | 1.083 |
| C10-H33 | 1.096 |
| C11-H34 | 1.090 |
| C11-H35 | 1.092 |
| C13-H36 | 1.082 |
| C14-H37 | 1.081 |
| C18-H38 | 1.091 |
| N19-H39 | 1.012 |
| N19-H40 | 1.012 |
| C20-H41 | 1.096 |
| C21-H42 | 1.096 |
| C21-H43 | 1.091 |
| O22-H44 | 0.968 |
| C23-H45 | 1.094 |
| C23-H46 | 1.088 |

| angle | value (degrees) |
| --- | --- |
| N1-N2-C3 | 111.4 |
| N2-C3-C4 | 108.4 |
| N2-C3-C10 | 113.0 |
| C4-C3-C10 | 110.3 |
| C3-C4-C5 | 122.3 |
| C3-C4-C9 | 119.0 |
| C5-C4-C9 | 118.7 |
| C4-C5-C6 | 120.5 |
| C5-C6-C7 | 120.4 |
| C6-C7-C8 | 119.5 |
| C7-C8-C9 | 120.0 |
| C8-C9-C4 | 120.9 |
| C3-C10-C11 | 110.2 |
| C3-C10-C23 | 112.3 |

**CSC(=O)Cc1ccc(Cl)cc1**

| bond | length (Å) |
| --- | --- |
| C1-S2 | 1.797 |
| S2-C3 | 1.765 |
| C3=O4 | 1.207 |
| C3-C5 | 1.517 |
| C5-C6 | 1.508 |
| C6:C7 | 1.392 |
| C7:C8 | 1.390 |
| C8:C9 | 1.387 |
| C9-Cl10 | 1.731 |
| C9:C11 | 1.389 |
| C11:C12 | 1.388 |
| C12:C6 | 1.395 |
| C1-H13 | 1.085 |
| C1-H14 | 1.086 |
| C1-H15 | 1.086 |
| C5-H16 | 1.089 |
| C5-H17 | 1.090 |
| C7-H18 | 1.082 |
| C8-H19 | 1.080 |
| C11-H20 | 1.080 |
| C12-H21 | 1.081 |

| angle | value (degrees) |
| --- | --- |
| C1-S2-C3 | 98.8 |
| S2-C3-O4 | 123.3 |
| S2-C3-C5 | 113.6 |
| O4-C3-C5 | 123.2 |
| C3-C5-C6 | 110.0 |
| C5-C6-C7 | 120.7 |
| C5-C6-C12 | 120.3 |
| C7-C6-C12 | 119.0 |
| C6-C7-C8 | 120.9 |
| C7-C8-C9 | 119.0 |
| C8-C9-Cl10 | 119.5 |
| C8-C9-C11 | 121.1 |
| Cl10-C9-C11 | 119.4 |
| C9-C11-C12 | 119.2 |